Conformers, calculated (gas phase, atoms numbered as in the SMILES, hydrogens last, from a machine-learned potential, ±0.4 kJ/mol)

O=C(O)CBCc1cccs1

{"conformer": "1", "shape": "O1-C2-O3-H12 0°; O1-C2-C4-B5 91°; C2-C4-B5-C6 -10°; C4-B5-C6-C7 -98°; B5-C6-C7-C8 73°", "relative_energy_kj_per_mol": 0.00}
{"conformer": "2", "shape": "O1-C2-O3-H12 2°; O1-C2-C4-B5 -58°; C2-C4-B5-C6 12°; C4-B5-C6-C7 -90°; B5-C6-C7-C8 -65°", "relative_energy_kj_per_mol": 2.98}
{"conformer": "3", "shape": "O1-C2-O3-H12 -2°; O1-C2-C4-B5 104°; C2-C4-B5-C6 -133°; C4-B5-C6-C7 98°; B5-C6-C7-C8 -67°", "relative_energy_kj_per_mol": 4.57}
{"conformer": "4", "shape": "O1-C2-O3-H12 0°; O1-C2-C4-B5 84°; C2-C4-B5-C6 -4°; C4-B5-C6-C7 -178°; B5-C6-C7-C8 105°", "relative_energy_kj_per_mol": 9.10}

FC(F)c1ccccc1CS[C@H]1CCc2nnccc2C1

{"conformer": "1", "shape": "F1-C2-C4-C5 5°; C8-C9-C10-S11 -105°; C9-C10-S11-C12 57°; C10-S11-C12-C13 71°", "relative_energy_kj_per_mol": 0.00}
{"conformer": "2", "shape": "F1-C2-C4-C5 -119°; C8-C9-C10-S11 -109°; C9-C10-S11-C12 59°; C10-S11-C12-C13 155°", "relative_energy_kj_per_mol": 2.59}
{"conformer": "3", "shape": "F1-C2-C4-C5 -123°; C8-C9-C10-S11 -57°; C9-C10-S11-C12 -72°; C10-S11-C12-C13 82°", "relative_energy_kj_per_mol": 3.81}
{"conformer": "4", "shape": "F1-C2-C4-C5 -53°; C8-C9-C10-S11 -115°; C9-C10-S11-C12 52°; C10-S11-C12-C13 69°", "relative_energy_kj_per_mol": 7.28}
{"conformer": "5", "shape": "F1-C2-C4-C5 -117°; C8-C9-C10-S11 -102°; C9-C10-S11-C12 -172°; C10-S11-C12-C13 71°", "relative_energy_kj_per_mol": 8.77}

CSc1ccc(CN)o1

{"conformer": "1", "shape": "C1-S2-C3-C4 -114°; C5-C6-C7-N8 -115°; C6-C7-N8-H17 -60°", "relative_energy_kj_per_mol": 0.00}
{"conformer": "2", "shape": "C1-S2-C3-C4 0°; C5-C6-C7-N8 -112°; C6-C7-N8-H17 54°", "relative_energy_kj_per_mol": 4.81}
{"conformer": "3", "shape": "C1-S2-C3-C4 2°; C5-C6-C7-N8 -113°; C6-C7-N8-H17 -173°", "relative_energy_kj_per_mol": 10.22}

CC(=O)CC(=O)NCS

{"conformer": "1", "shape": "C1-C2-C4-C5 150°; C2-C4-C5-O6 -149°; C4-C5-N7-C8 -176°; C5-N7-C8-S9 73°; N7-C8-S9-H18 -70°; hydrogen bond N7-H···O3 1.95 Å", "relative_energy_kj_per_mol": 0.00}
{"conformer": "2", "shape": "C1-C2-C4-C5 163°; C2-C4-C5-O6 -172°; C4-C5-N7-C8 175°; C5-N7-C8-S9 -75°; N7-C8-S9-H18 70°; hydrogen bond N7-H···O3 1.92 Å", "relative_energy_kj_per_mol": 1.28}
{"conformer": "3", "shape": "C1-C2-C4-C5 -78°; C2-C4-C5-O6 89°; C4-C5-N7-C8 -177°; C5-N7-C8-S9 76°; N7-C8-S9-H18 -70°", "relative_energy_kj_per_mol": 6.96}